**Electron affinities of radicals, calculated (isolated molecules, 298.15 K, ±2 kJ/mol)**

radical,anion,electron affinity (kJ/mol)
COCC#C[CH]C(=O)O,COCC#C[CH-]C(=O)O,214
COCC#CCC([O])=O,COCC#CCC(=O)[O-],363